Computed heats of reaction (isolated molecules, 298.15 K, ±4 kJ/mol):

reaction                                                                                                                               heat of reaction (kJ/mol)  ΔG (kJ/mol)
COCC(c1ccno1)n1cnc2c1NCC2 + methane, C ⇌ CC(c1ccno1)n1cnc2c1NCC2 + dimethyl ether, COC                                                 25                         17
COCC(c1ccno1)n1cnc2c1NCC2 + methane, C ⇌ COCCn1cnc2c1NCC2 + Cc1ccno1                                                                   8                          -5
COCC(c1ccno1)n1cnc2c1NCC2 + nitric acid, O[N+](=O)[O-] ⇌ COCC(c1cc([N+](=O)[O-])no1)n1cnc2c1NCC2 + water, O                            -83                        -78
COCC(c1ccno1)n1cnc2c1NCC2 + nitric acid, O[N+](=O)[O-] ⇌ COCC(c1oncc1[N+](=O)[O-])n1cnc2c1NCC2 + water, O                              -97                        -91
COCC1(S(=O)(=O)CN(C)C)CC(B(O)O)NC1CO + methane, C ⇌ CN(C)CS(=O)(=O)C1(C)CC(B(O)O)NC1CO + dimethyl ether, COC                           26                         25
COCC1(S(=O)(=O)CN(C)C)CC(B(O)O)NC1CO + methane, C ⇌ methanol, CO + COCC1(S(=O)(=O)CN(C)C)CC(B(O)O)NC1C                                 19                         10
COCC1(S(=O)(=O)CN(C)C)CC(B(O)O)NC1CO ⇌ C=C1NC(B(O)O)CC1(COC)S(=O)(=O)CN(C)C + water, O                                                 2                          -48
COCC1(S(=O)(=O)CN(C)C)CC(B(O)O)NC1CO ⇌ COCC1(S(=O)(=O)CN(C)C)CC(B(O)O)NC1C=O + hydrogen, [H][H]                                        108                        69
COCCC(Oc1cccc(OC(F)(F)F)c1)c1ccc(Cl)nc1 + chlorine, ClCl ⇌ COCCC(Oc1cc(Cl)cc(OC(F)(F)F)c1)c1ccc(Cl)nc1 + hydrogen chloride, Cl         -117                       -115
COCCC(Oc1cccc(OC(F)(F)F)c1)c1ccc(Cl)nc1 + nitric acid, O[N+](=O)[O-] ⇌ COCCC(Oc1cccc(OC(F)(F)F)c1)c1ccc(Cl)nc1[N+](=O)[O-] + water, O  -100                       -95
COCCC(Oc1cccc(OC(F)(F)F)c1)c1ccc(Cl)nc1 + methane, C ⇌ COCCCOc1cccc(OC(F)(F)F)c1 + Cc1ccc(Cl)nc1                                       25                         5
COCCC(Oc1cccc(OC(F)(F)F)c1)c1ccc(Cl)nc1 + chlorine, ClCl ⇌ COCCC(Cl)(Oc1cccc(OC(F)(F)F)c1)c1ccc(Cl)nc1 + hydrogen chloride, Cl         -114                       -112
COCCOB(OC(F)(F)F)Sc1nnno1 + methane, C ⇌ CCOC + COB(OC(F)(F)F)Sc1nnno1                                                                 34                         21
COCCOB(OC(F)(F)F)Sc1nnno1 + methane, C ⇌ CCOB(OC(F)(F)F)Sc1nnno1 + dimethyl ether, COC                                                 34                         24
COCCOB(OC(F)(F)F)Sc1nnno1 + chlorine, ClCl ⇌ COCC(Cl)OB(OC(F)(F)F)Sc1nnno1 + hydrogen chloride, Cl                                     -110                       -111
COCCOB(OC(F)(F)F)Sc1nnno1 + chlorine, ClCl ⇌ COC(Cl)COB(OC(F)(F)F)Sc1nnno1 + hydrogen chloride, Cl                                     -132                       -130